## Heats of reaction (computed, gas phase, 298.15 K, ±0.6 kcal/mol)

reaction: type; heat of reaction (kcal/mol); Gibbs energy of reaction (kcal/mol)
- COOCC(O)CCO + [H][H] (hydrogen) ⇌ CO (methanol) + OCCC(O)CO: reduction of the peroxide with hydrogen; -68.1; -71.3
- c1[nH]nc2c1NCC2 + O[N+](=O)[O-] (nitric acid) ⇌ O=[N+]([O-])c1[nH]nc2c1NCC2 + O (water): nitration of the aromatic ring with nitric acid; -30.6; -29.3
- N#CC1COC(N)C1 + ClCl (chlorine) ⇌ N#CC1COC(N)C1Cl + Cl (hydrogen chloride): chlorination of a saturated carbon; -27.7; -27.1
- COC(=O)CCCC(C)(C)C + C (methane) ⇌ CC(C)(C)C (neopentane) + CCCC(=O)OC: exchange of groups with methane; 1.6; 0.7